Conformers, calculated (gas phase, atoms numbered as in the SMILES, hydrogens last, ±0.4 kJ/mol):

**CO[C@H]1CCC[C@H]2CN[C@@H]3C[C@@H](N(C)C)C[C@@]231**

| conformer | shape | ΔE (kJ/mol) |
| --- | --- | --- |
| 1 | C1-O2-C3-C4 80°; C11-C12-N13-C14 174°; O2 on C3 equatorial; C8 on C7 equatorial; C16 on C17 axial; C10 on C17 equatorial | 0.0 |
| 2 | C1-O2-C3-C4 81°; C11-C12-N13-C14 61°; O2 on C3 equatorial; C8 on C7 equatorial; C16 on C17 axial; C10 on C17 equatorial | 2.7 |
| 3 | C1-O2-C3-C4 71°; C11-C12-N13-C14 -67°; O2 on C3 equatorial; C8 on C7 equatorial; C16 on C17 axial; C10 on C17 equatorial | 2.8 |
| 4 | C1-O2-C3-C4 84°; C11-C12-N13-C14 -173°; O2 on C3 equatorial; C8 on C7 equatorial; C16 on C17 axial; C10 on C17 equatorial | 5.2 |
| 5 | C1-O2-C3-C4 76°; C11-C12-N13-C14 53° | 6.2 |

**CO[C@H]1CCC[C@@H]2CN[C@H]3C[C@H](N(C)C)C[C@@]231**

| conformer | shape | ΔE (kJ/mol) |
| --- | --- | --- |
| 1 | C1-O2-C3-C4 79°; C11-C12-N13-C14 62°; O2 on C3 equatorial; C8 on C7 axial; C16 on C17 axial; C10 on C17 equatorial | 0.0 |
| 2 | C1-O2-C3-C4 159°; C11-C12-N13-C14 -176°; O2 on C3 equatorial; C8 on C7 axial; C16 on C17 axial; C10 on C17 equatorial | 7.9 |
| 3 | C1-O2-C3-C4 79°; C11-C12-N13-C14 166°; O2 on C3 equatorial; C8 on C7 axial; C16 on C17 axial; C10 on C17 equatorial | 8.0 |
| 4 | C1-O2-C3-C4 79°; C11-C12-N13-C14 -54°; O2 on C3 equatorial; C8 on C7 axial; C16 on C17 axial; C10 on C17 equatorial | 8.1 |

**CO[C@H]1CCC[C@@H]2CN[C@H]3C[C@@H](N(C)C)C[C@]231**

| conformer | shape | ΔE (kJ/mol) |
| --- | --- | --- |
| 1 | C1-O2-C3-C4 74°; C11-C12-N13-C14 -172° | 0.0 |
| 2 | C1-O2-C3-C4 73°; C11-C12-N13-C14 -166° | 13.1 |
| 3 | C1-O2-C3-C4 73°; C11-C12-N13-C14 62° | 13.6 |

**CO[C@H]1CCC[C@H]2N[C@H](CO)NC[C@H]2C1**

| conformer | shape | ΔE (kJ/mol) |
| --- | --- | --- |
| 1 | C1-O2-C3-C4 157°; N8-C9-C10-O11 60°; C9-C10-O11-H31 -41°; C6 on C7 axial; C10 on C9 equatorial; C15 on C14 equatorial; hydrogen bond O11-H···N8 2.28 Å | 0.0 |
| 2 | C1-O2-C3-C4 80°; N8-C9-C10-O11 60°; C9-C10-O11-H31 -41°; C6 on C7 axial; C10 on C9 equatorial; C15 on C14 equatorial; hydrogen bond O11-H···N8 2.27 Å | 0.8 |
| 3 | C1-O2-C3-C4 80°; N8-C9-C10-O11 180°; C9-C10-O11-H31 41°; C6 on C7 axial; C10 on C9 equatorial; C15 on C14 equatorial; hydrogen bond O11-H···N12 2.27 Å | 1.6 |
| 4 | C1-O2-C3-C4 158°; N8-C9-C10-O11 59°; C9-C10-O11-H31 77°; C6 on C7 axial; C10 on C9 equatorial; C15 on C14 equatorial | 6.4 |
| 5 | C1-O2-C3-C4 76°; N8-C9-C10-O11 179°; C9-C10-O11-H31 40°; C6 on C7 axial; C10 on C9 equatorial; C15 on C14 equatorial; hydrogen bond O11-H···N12 2.27 Å | 13.7 |

**CO[C@H]1CCC[C@H]2N[C@@H](CO)NC[C@H]2C1**

| conformer | shape | ΔE (kJ/mol) |
| --- | --- | --- |
| 1 | C1-O2-C3-C4 157°; N8-C9-C10-O11 62°; C9-C10-O11-H31 45°; C6 on C7 equatorial; C10 on C9 equatorial; C15 on C14 axial; hydrogen bond O11-H···N12 2.27 Å | 0.0 |
| 2 | C1-O2-C3-C4 157°; N8-C9-C10-O11 -59°; C9-C10-O11-H31 40°; C6 on C7 equatorial; C10 on C9 equatorial; C15 on C14 axial; hydrogen bond O11-H···N8 2.27 Å | 1.3 |
| 3 | C1-O2-C3-C4 155°; N8-C9-C10-O11 -59°; C9-C10-O11-H31 175°; C6 on C7 equatorial; C10 on C9 equatorial; C15 on C14 axial | 5.7 |
| 4 | C1-O2-C3-C4 -74°; N8-C9-C10-O11 -179°; C9-C10-O11-H31 -40°; C6 on C7 equatorial; C10 on C9 equatorial; C15 on C14 axial; hydrogen bond O11-H···N12 2.27 Å | 8.5 |
| 5 | C1-O2-C3-C4 72°; N8-C9-C10-O11 -52°; C9-C10-O11-H31 86°; C6 on C7 equatorial; C10 on C9 equatorial; C15 on C14 axial | 8.6 |

**CO[C@H]1CCC[C@H]2NC[C@H](OC)[C@@H](C)[C@H]2C1**

| conformer | shape | ΔE (kJ/mol) |
| --- | --- | --- |
| 1 | C1-O2-C3-C4 158°; C9-C10-O11-C12 77°; C6 on C7 equatorial; O11 on C10 equatorial; C14 on C13 equatorial; C16 on C15 axial | 0.0 |
| 2 | C1-O2-C3-C4 81°; C9-C10-O11-C12 78°; C6 on C7 equatorial; O11 on C10 equatorial; C14 on C13 equatorial; C16 on C15 axial | 3.8 |
| 3 | C1-O2-C3-C4 172°; C9-C10-O11-C12 77°; C6 on C7 equatorial; O11 on C10 equatorial; C14 on C13 equatorial; C16 on C15 axial | 4.2 |
| 4 | C1-O2-C3-C4 171°; C9-C10-O11-C12 121°; C6 on C7 equatorial; O11 on C10 equatorial; C14 on C13 equatorial; C16 on C15 axial | 7.8 |
| 5 | C1-O2-C3-C4 -75°; C9-C10-O11-C12 80°; C6 on C7 equatorial; O11 on C10 equatorial; C14 on C13 equatorial; C16 on C15 axial | 8.5 |